## Bonds broken and formed, computed (gas phase, 298.15 K, bond dissociation enthalpies in kJ/mol, ±2 kJ/mol)

CC(C=O)N(C)C + methane, C → CCC(C=O)N(C)C + hydrogen, [H][H]: ΔH 55.2 kJ/mol
  broken: C-H in CC(C=O)N(C)C 426.3, C-H in methane, C 438.0
  formed: C-C in CCC(C=O)N(C)C 373.7, H-H in hydrogen, [H][H] 435.4

CC(=CP(C)C)B(O)O + hydrogen, [H][H] → methane, C + CP(C)C=CB(O)O: ΔH -41.6 kJ/mol
  broken: C-C in CC(=CP(C)C)B(O)O 390.8, H-H in hydrogen, [H][H] 435.4
  formed: C-H in methane, C 438.0, C-H in CP(C)C=CB(O)O 429.8

CC(C)c1cc(N)on1 + bromine, BrBr → CC(C)Br + Nc1cc(Br)no1: ΔH -5.6 kJ/mol
  broken: C-C in CC(C)c1cc(N)on1 446.3, Br-Br in bromine, BrBr 192.5
  formed: C-Br in CC(C)Br 297.8, C-Br in Nc1cc(Br)no1 346.6

CCCOC(F)(F)F + chloromethane, CCl → COC(F)(F)F + CCCCl: ΔH 4.3 kJ/mol
  broken: O-C in CCCOC(F)(F)F 417.7, C-Cl in chloromethane, CCl 349.7
  formed: O-C in COC(F)(F)F 406.9, C-Cl in CCCCl 356.2

O=C1CCC(S)CC1 + hydrogen sulfide, S → O=C1CCC(S)CC1S + hydrogen, [H][H]: ΔH 53.2 kJ/mol
  broken: C-H in O=C1CCC(S)CC1 383.5, S-H in hydrogen sulfide, S 380.5
  formed: C-S in O=C1CCC(S)CC1S 275.4, H-H in hydrogen, [H][H] 435.4